Enthalpies of homolysis, computed (isolated molecules, 298.15 K, machine-learned potential, ±0.5 kcal/mol)

CSc1cccc(Br)n1:

| bond | radicals formed | enthalpy of homolysis (kcal/mol) |
| --- | --- | --- |
| C-S | [CH3] + [S]c1cccc(Br)n1 | 74.6 |
| C-Br | CSc1ccc[c]n1 + [Br] | 78.1 |
| C-S | C[S] + Brc1ccc[c]n1 | 85.7 |
| C-H | [CH2]Sc1cccc(Br)n1 + [H] | 95.0 |
| C-H | CSc1c[c]cc(Br)n1 + [H] | 112.4 |
| C-H | CSc1[c]ccc(Br)n1 + [H] | 114.4 |
| C-H | CSc1cc[c]c(Br)n1 + [H] | 115.2 |

CC1CC(O)OC1=O:

| bond | radicals formed | enthalpy of homolysis (kcal/mol) |
| --- | --- | --- |
| C-C | [CH3] + O=C1[CH]CC(O)O1 | 85.6 |
| C-H | C[C]1CC(O)OC1=O + [H] | 91.0 |
| C-H | CC1C[C](O)OC1=O + [H] | 97.7 |
| C-O | CC1C[CH]OC1=O + [OH] | 100.9 |
| C-H | CC1[CH]C(O)OC1=O + [H] | 101.7 |
| C-H | [CH2]C1CC(O)OC1=O + [H] | 102.4 |
| O-H | CC1CC([O])OC1=O + [H] | 107.5 |

CON1CC1:

| bond | radicals formed | enthalpy of homolysis (kcal/mol) |
| --- | --- | --- |
| N-O | C[O] + C1C[N]1 | 52.6 |
| C-O | [CH3] + [O]N1CC1 | 66.5 |
| C-H | [CH2]ON1CC1 + [H] | 97.5 |
| C-H | CON1[CH]C1 + [H] | 105.2 |

O=[N+]([O-])C=CCc1ccccc1:

| bond | radicals formed | enthalpy of homolysis (kcal/mol) |
| --- | --- | --- |
| C-N | O=[N+][O-] + [CH]=CCc1ccccc1 | 73.0 |
| C-H | O=[N+]([O-])C=C[CH]c1ccccc1 + [H] | 77.1 |
| C-C | [CH2]C=C[N+](=O)[O-] + [c]1ccccc1 | 87.6 |
| C-C | [CH]=C[N+](=O)[O-] + [CH2]c1ccccc1 | 93.0 |
| C-H | O=[N+]([O-])C=[C]Cc1ccccc1 + [H] | 110.1 |
| C-H | O=[N+]([O-])C=CCc1[c]cccc1 + [H] | 112.9 |
| C-H | O=[N+]([O-])C=CCc1c[c]ccc1 + [H] | 112.9 |
| C-H | O=[N+]([O-])C=CCc1cc[c]cc1 + [H] | 113.2 |
| C-H | O=[N+]([O-])[C]=CCc1ccccc1 + [H] | 117.7 |

CC(C)C=CC=C=O:

| bond | radicals formed | enthalpy of homolysis (kcal/mol) |
| --- | --- | --- |
| C-C | [CH3] + C[CH]C=CC=C=O | 70.9 |
| C-H | C[C](C)C=CC=C=O + [H] | 79.5 |
| C-H | CC(C)C=C[C]=C=O + [H] | 94.5 |
| C-C | C[CH]C + [CH]=CC=C=O | 100.2 |
| C-H | [CH2]C(C)C=CC=C=O + [H] | 101.9 |
| C-H | CC(C)C=[C]C=C=O + [H] | 105.8 |
| C-C | [CH]=CC(C)C + [CH]=C=O | 107.0 |
| C-H | CC(C)[C]=CC=C=O + [H] | 109.5 |

NCCNc1cccc(C=O)c1:

| bond | radicals formed | enthalpy of homolysis (kcal/mol) |
| --- | --- | --- |
| C-C | [CH2]N + [CH2]Nc1cccc(C=O)c1 | 75.5 |
| C-N | [CH2]CN + [NH]c1cccc(C=O)c1 | 76.5 |
| C-N | [NH2] + [CH2]CNc1cccc(C=O)c1 | 87.4 |
| N-H | NCC[N]c1cccc(C=O)c1 + [H] | 90.2 |
| C-H | NC[CH]Nc1cccc(C=O)c1 + [H] | 90.3 |
| C-H | NCCNc1cccc([C]=O)c1 + [H] | 90.3 |
| C-H | N[CH]CNc1cccc(C=O)c1 + [H] | 92.1 |
| C-C | NCCNc1c[c]ccc1 + [CH]=O | 99.2 |
| N-H | [NH]CCNc1cccc(C=O)c1 + [H] | 99.7 |
| C-N | [NH]CCN + O=Cc1c[c]ccc1 | 101.9 |
| C-H | NCCNc1c[c]cc(C=O)c1 + [H] | 112.3 |
| C-H | NCCNc1[c]ccc(C=O)c1 + [H] | 112.4 |
| C-H | NCCNc1[c]c(C=O)ccc1 + [H] | 113.4 |
| C-H | NCCNc1cc[c]c(C=O)c1 + [H] | 113.7 |

NC(O)(Cc1ccc(C(F)(F)F)cc1)C1CC1:

| bond | radicals formed | enthalpy of homolysis (kcal/mol) |
| --- | --- | --- |
| C-C | N[C](O)C1CC1 + [CH2]c1ccc(C(F)(F)F)cc1 | 74.1 |
| C-N | [NH2] + O[C](Cc1ccc(C(F)(F)F)cc1)C1CC1 | 87.7 |
| C-H | NC(O)([CH]c1ccc(C(F)(F)F)cc1)C1CC1 + [H] | 93.0 |
| C-O | N[C](Cc1ccc(C(F)(F)F)cc1)C1CC1 + [OH] | 94.5 |
| C-C | N[C](O)Cc1ccc(C(F)(F)F)cc1 + [CH]1CC1 | 95.5 |
| N-H | [NH]C(O)(Cc1ccc(C(F)(F)F)cc1)C1CC1 + [H] | 102.6 |
| O-H | NC([O])(Cc1ccc(C(F)(F)F)cc1)C1CC1 + [H] | 104.3 |
| C-C | [CH2]C(N)(O)C1CC1 + FC(F)(F)c1cc[c]cc1 | 105.7 |
| C-H | NC(O)(Cc1ccc(C(F)(F)F)cc1)[C]1CC1 + [H] | 107.7 |
| C-H | NC(O)(Cc1ccc(C(F)(F)F)cc1)C1[CH]C1 + [H] | 109.2 |
| C-C | NC(O)(Cc1cc[c]cc1)C1CC1 + F[C](F)F | 110.8 |
| C-H | NC(O)(Cc1[c]cc(C(F)(F)F)cc1)C1CC1 + [H] | 112.9 |
| C-H | NC(O)(Cc1c[c]c(C(F)(F)F)cc1)C1CC1 + [H] | 114.1 |
| C-F | NC(O)(Cc1ccc([C](F)F)cc1)C1CC1 + [F] | 119.7 |

COC(=O)c1coc(CO)n1:

| bond | radicals formed | enthalpy of homolysis (kcal/mol) |
| --- | --- | --- |
| C-O | [CH2]c1nc(C(=O)OC)co1 + [OH] | 81.5 |
| C-H | COC(=O)c1coc([CH]O)n1 + [H] | 81.8 |
| C-O | [CH3] + [O]C(=O)c1coc(CO)n1 | 89.2 |
| C-H | [CH2]OC(=O)c1coc(CO)n1 + [H] | 99.4 |
| C-O | C[O] + O=[C]c1coc(CO)n1 | 100.8 |
| O-H | COC(=O)c1coc(C[O])n1 + [H] | 107.8 |
| C-C | COC(=O)c1co[c]n1 + [CH2]O | 109.0 |
| C-C | CO[C]=O + OCc1n[c]co1 | 112.4 |
| C-H | COC(=O)c1[c]oc(CO)n1 + [H] | 122.8 |